Enthalpies of isomers (calculated, isolated molecules, 298.15 K):

C7H13ClFNO2S (±0.01 eV)

{"isomer": "CS(=O)(=O)[C@]1(Cl)CC[C@@H](F)CNC1", "enthalpy_above_the_lowest_of_these_ev": 0.038}
{"isomer": "CS(=O)(=O)[C@]1(Cl)CC[C@H](F)CNC1", "enthalpy_above_the_lowest_of_these_ev": 0.000}

C13H13NO2 (±0.011 eV)

{"isomer": "C#CC/C(O)=C/C(=O)Cc1ccc(N)cc1", "enthalpy_above_the_lowest_of_these_ev": 0.000}
{"isomer": "C#CC/C(O)=C\\C(=O)Cc1ccc(N)cc1", "enthalpy_above_the_lowest_of_these_ev": 0.373}

C11H19N7 (±0.012 eV)

{"isomer": "C[C@]1(N)NCCC[C@H](N)[C@H]1/N=N/c1ccncn1", "enthalpy_above_the_lowest_of_these_ev": 0.000}
{"isomer": "C[C@]1(N)NCCC[C@H](N)[C@@H]1/N=N/c1ccncn1", "enthalpy_above_the_lowest_of_these_ev": 0.000}

C12H18O (±0.02 eV)

{"isomer": "C=CC[C@H]1CC[C@H](C2CCC2)C1=O", "enthalpy_above_the_lowest_of_these_ev": 1.438}
{"isomer": "CC(C)(CO)CCc1ccccc1", "enthalpy_above_the_lowest_of_these_ev": 0.084}
{"isomer": "COCCc1cccc(C(C)C)c1", "enthalpy_above_the_lowest_of_these_ev": 0.498}
{"isomer": "CC(C)(C)Cc1cccc(CO)c1", "enthalpy_above_the_lowest_of_these_ev": 0.000}
{"isomer": "C#C[C@H]1C[C@H](C(C)(C)C)CCC1=O", "enthalpy_above_the_lowest_of_these_ev": 1.614}
{"isomer": "COCC[C@H](C)Cc1ccccc1", "enthalpy_above_the_lowest_of_these_ev": 0.582}